# Proton affinities, calculated (gas phase, 298.15 K, from a machine-learned potential, ±3 kJ/mol)

## C=Cc1noc(NC(=O)ON(c2n[nH]nc2SC)C(C)(C)C)n1

| ion formed | atom | proton affinity (kJ/mol) |
| --- | --- | --- |
| C=Cc1noc(NC(=O)ON(c2n[nH]nc2SC)C(C)(C)C)[nH+]1 | N | 946 |
| C=Cc1noc(NC(=[OH+])ON(c2n[nH]nc2SC)C(C)(C)C)n1 | O | 914 |
| C=Cc1noc(NC(=O)O[NH+](c2n[nH]nc2SC)C(C)(C)C)n1 | N | 912 |
| C=Cc1nc(NC(=O)ON(c2n[nH]nc2SC)C(C)(C)C)o[nH+]1 | N | 891 |
| C=Cc1noc(NC(=O)ON(c2[nH+][nH]nc2SC)C(C)(C)C)n1 | N | 872 |
| C=Cc1noc(NC(=O)ON(c2n[nH]nc2[SH+]C)C(C)(C)C)n1 | S | 864 |
| C=Cc1noc(NC(=O)ON(c2n[nH][nH+]c2SC)C(C)(C)C)n1 | N | 862 |

## NC(=O)CC1CC1

| ion formed | atom | proton affinity (kJ/mol) |
| --- | --- | --- |
| NC(=[OH+])CC1CC1 | O | 899 |

## CC(=O)NC1CCC(C(C)C)C(NC(C)=O)C1

| ion formed | atom | proton affinity (kJ/mol) |
| --- | --- | --- |
| CC(=O)NC1CCC(C(C)C)C(NC(C)=[OH+])C1 | O | 928 |
| CC(=O)NC1CC(NC(C)=[OH+])CCC1C(C)C | O | 926 |